Tautomers, calculated (isolated molecules, 298.15 K, ±0.4 kcal/mol)

| tautomer A | tautomer B | ΔH (A to B) (kcal/mol) | ΔG (A to B) (kcal/mol) |
| --- | --- | --- | --- |
| NC(=O)C(N)CBr | NC(O)=C(N)CBr | 18.2 | 18.0 |
| NC(=O)C(N)CBr | N=C(CBr)C(N)O | 20.6 | 20.4 |
| NC(=O)C(N)CBr | N=C(O)C(N)CBr | 12.4 | 12.7 |
| NC(=O)C(N)CBr | NC(=CBr)C(N)O | 24.1 | 24.1 |
| NC(=O)CC(N)CC(=O)O | N=C(O)CC(N)CC(=O)O | 13.4 | 13.0 |
| NC(=O)CC(N)CC(=O)O | N=C(O)CC(N)C=C(O)O | 34.5 | 34.5 |
| NC(=O)CC(N)CC(=O)O | NC(=O)CC(N)C=C(O)O | 20.4 | 20.1 |
| NC(=O)CC(N)CC(=O)O | NC(O)=CC(N)C=C(O)O | 43.8 | 44.0 |
| NC(CC(=O)O)C(=O)O | N=C(CC(=O)O)C(O)O | 20.1 | 20.3 |
| NC(CC(=O)O)C(=O)O | NC(C=C(O)O)=C(O)O | 40.8 | 40.6 |
| NC(CC(=O)O)C(=O)O | N=C(C=C(O)O)C(O)O | 28.4 | 28.8 |
| NC(CC(=O)O)C(=O)O | NC(=CC(=O)O)C(O)O | 13.7 | 13.9 |
| NC(CC(=O)O)C(F)(F)F | NC(C=C(O)O)C(F)(F)F | 19.8 | 20.1 |
| NC(CC=O)CC(=O)O | NC(C=CO)C=C(O)O | 28.8 | 28.7 |
| NC(CC=O)CC(=O)O | NC(C=C(O)O)CC=O | 22.3 | 21.9 |
| NC(CC=O)CC(=O)O | NC(C=CO)CC(=O)O | 7.7 | 7.2 |
| NC(CC=O)c1ccccc1 | NC(C=CO)c1ccccc1 | 5.9 | 6.4 |